Electron affinities of radicals, computed (gas phase, 298.15 K, ±2 kJ/mol)

| radical | anion | electron affinity (kJ/mol) |
| --- | --- | --- |
| [C]#CCCCCS | [C-]#CCCCCS | 300 |
| C#CCCCC[S] | C#CCCCC[S-] | 209 |
| O=C1[CH]CC(F)CC1O | O=C1[CH-]CC(F)CC1O | 217 |
| O=C1CCC(F)C[C]1O | O=C1CCC(F)C[C-]1O | 150 |
| [O]C1CC(F)CCC1=O | O=C1CCC(F)CC1[O-] | 271 |
| [O]c1cc([N+](=O)[O-])on1 | O=[N+]([O-])c1cc([O-])no1 | 350 |